## Computed conformers (gas phase, atoms numbered as in the SMILES, hydrogens last, ±0.4 kJ/mol)

### C=C/C=C(/SC)C(=O)S

conformer  shape                                                                      ΔE (kJ/mol)
1          C1-C2-C3-C4 -179°; C3-C4-S5-C6 120°; C3-C4-C7-O8 -31°; C4-C7-S9-H17 -178°  0.00
2          C1-C2-C3-C4 -179°; C3-C4-S5-C6 130°; C3-C4-C7-O8 -42°; C4-C7-S9-H17 3°     3.16

### O=S(=O)(N[C@@H]1NCc2ccc3ccncc3c2N1)c1cncs1

conformer  shape                                                                                      ΔE (kJ/mol)
1          O1-S2-N4-C5 178°; S2-N4-C5-N6 -162°; O1-S2-C19-C20 150°; hydrogen bond N18-H···O3 2.16 Å   0.00
2          O1-S2-N4-C5 179°; S2-N4-C5-N6 -162°; O1-S2-C19-C20 146°; hydrogen bond N18-H···O3 2.19 Å   0.00
3          O1-S2-N4-C5 -154°; S2-N4-C5-N6 -71°; O1-S2-C19-C20 150°                                    0.37
4          O1-S2-N4-C5 -179°; S2-N4-C5-N6 -164°; O1-S2-C19-C20 -23°; hydrogen bond N18-H···O3 2.17 Å  1.60
5          O1-S2-N4-C5 -160°; S2-N4-C5-N6 65°; O1-S2-C19-C20 127°; hydrogen bond N6-H···O3 2.18 Å     2.28

### COC(=O)[C@@H]1C[C@@H](CCCc2ccc3ncsc3c2)N[C@@H](F)[C@@H]1N

conformer  shape                                                                                                                                                               ΔE (kJ/mol)
1          C1-O2-C3-O4 3°; O2-C3-C5-C6 178°; C6-C7-C8-C9 179°; C7-C8-C9-C10 175°; C8-C9-C10-C11 179°; C3 on C5 equatorial; C8 on C7 axial; F22 on C21 axial; N24 on C23 axial  0.00
2          C1-O2-C3-O4 2°; O2-C3-C5-C6 178°; C6-C7-C8-C9 175°; C7-C8-C9-C10 57°; C8-C9-C10-C11 56°; C3 on C5 equatorial; C8 on C7 axial; F22 on C21 axial; N24 on C23 axial    1.47
3          C1-O2-C3-O4 3°; O2-C3-C5-C6 176°; C6-C7-C8-C9 -62°; C7-C8-C9-C10 -56°; C8-C9-C10-C11 -56°; C3 on C5 equatorial; C8 on C7 axial; F22 on C21 axial; N24 on C23 axial  3.23
4          C1-O2-C3-O4 -2°; O2-C3-C5-C6 -8°; C6-C7-C8-C9 -69°; C7-C8-C9-C10 -175°; C8-C9-C10-C11 63°; C3 on C5 equatorial; C8 on C7 axial; F22 on C21 axial; N24 on C23 axial  6.36
5          C1-O2-C3-O4 0°; O2-C3-C5-C6 -51°; C6-C7-C8-C9 177°; C7-C8-C9-C10 57°; C8-C9-C10-C11 173°; C3 on C5 equatorial; C8 on C7 axial; F22 on C21 axial; N24 on C23 axial   9.73

### COC(=O)[C@@H]1C[C@H](CCCc2ccc3ncsc3c2)N[C@@H](F)[C@@H]1N

conformer  shape                                                                                                                                                                                                      ΔE (kJ/mol)
1          C1-O2-C3-O4 -2°; O2-C3-C5-C6 -6°; C6-C7-C8-C9 -57°; C7-C8-C9-C10 -173°; C8-C9-C10-C11 -177°; C3 on C5 equatorial; C8 on C7 equatorial; F22 on C21 axial; N24 on C23 axial                                  0.00
2          C1-O2-C3-O4 0°; O2-C3-C5-C6 -53°; C6-C7-C8-C9 -84°; C7-C8-C9-C10 62°; C8-C9-C10-C11 173°; C3 on C5 equatorial; C8 on C7 equatorial; F22 on C21 axial; N24 on C23 axial                                     4.98
3          C1-O2-C3-O4 -1°; O2-C3-C5-C6 -65°; C6-C7-C8-C9 173°; C7-C8-C9-C10 -176°; C8-C9-C10-C11 64°; C3 on C5 equatorial; C8 on C7 equatorial; F22 on C21 axial; N24 on C23 axial; hydrogen bond N24-H···O4 2.17 Å  9.38
4          C1-O2-C3-O4 -1°; O2-C3-C5-C6 -175°; C6-C7-C8-C9 179°; C7-C8-C9-C10 -55°; C8-C9-C10-C11 -56°; C3 on C5 equatorial; C8 on C7 equatorial; F22 on C21 axial; N24 on C23 axial                                  12.44
5          C1-O2-C3-O4 -2°; O2-C3-C5-C6 -168°; C6-C7-C8-C9 59°; C7-C8-C9-C10 65°; C8-C9-C10-C11 -72°; C3 on C5 equatorial; C8 on C7 equatorial; F22 on C21 axial; N24 on C23 axial                                    12.73

### COCCOC(=O)/C=C\S

conformer  shape                                                                                     ΔE (kJ/mol)
1          C1-O2-C3-C4 178°; O2-C3-C4-O5 -66°; C3-C4-O5-C6 -81°; C4-O5-C6-O7 -1°; O5-C6-C8-C9 -179°  0.00
2          C1-O2-C3-C4 178°; O2-C3-C4-O5 -70°; C3-C4-O5-C6 180°; C4-O5-C6-O7 1°; O5-C6-C8-C9 -179°   0.56
3          C1-O2-C3-C4 -76°; O2-C3-C4-O5 -61°; C3-C4-O5-C6 99°; C4-O5-C6-O7 6°; O5-C6-C8-C9 -179°    1.36
4          C1-O2-C3-C4 85°; O2-C3-C4-O5 -74°; C3-C4-O5-C6 -178°; C4-O5-C6-O7 0°; O5-C6-C8-C9 -180°   4.29

### CN(C)c1cccc(-c2ccccc2)c1

conformer  shape                                 ΔE (kJ/mol)
1          C1-N2-C4-C5 162°; C7-C8-C9-C10 141°   0.00
2          C1-N2-C4-C5 -164°; C7-C8-C9-C10 -40°  0.05
3          C1-N2-C4-C5 46°; C7-C8-C9-C10 -39°    1.46
4          C1-N2-C4-C5 135°; C7-C8-C9-C10 140°   2.18